## Enthalpies of homolysis (calculated, gas phase, 298.15 K, ±0.5 kcal/mol)

### CC(C)C1CCCC(C(C)(C)C)N1

bond: radicals formed | enthalpy of homolysis (kcal/mol)
C-H: [CH2]C(C)(C)C1CCCC(C(C)C)N1 + hydrogen atom, [H] | 101.8
C-H: [CH2]C(C)C1CCCC(C(C)(C)C)N1 + hydrogen atom, [H] | 100.8
C-H: CC(C)C1[CH]CCC(C(C)(C)C)N1 + hydrogen atom, [H] | 99.9
C-H: CC(C)C1CC[CH]C(C(C)(C)C)N1 + hydrogen atom, [H] | 99.9
C-H: CC(C)C1C[CH]CC(C(C)(C)C)N1 + hydrogen atom, [H] | 98.8
C-H: C[C](C)C1CCCC(C(C)(C)C)N1 + hydrogen atom, [H] | 96.2
N-H: CC(C)C1CCCC(C(C)(C)C)[N]1 + hydrogen atom, [H] | 92.8
C-H: CC(C)C1CCC[C](C(C)(C)C)N1 + hydrogen atom, [H] | 91.2
C-H: CC(C)[C]1CCCC(C(C)(C)C)N1 + hydrogen atom, [H] | 90.9
C-C: methyl radical, [CH3] + C[CH]C1CCCC(C(C)(C)C)N1 | 88.1
C-C: C[C](C)C1CCCC(C(C)C)N1 + methyl radical, [CH3] | 85.9
C-C: isopropyl radical, C[CH]C + CC(C)(C)C1CCC[CH]N1 | 80.5
C-C: CC(C)C1CCC[CH]N1 + tert-butyl radical, C[C](C)C | 78.6

### CC(=O)NN1CCC(F)CC1

C-F: CC(=O)NN1CC[CH]CC1 + fluorine atom, [F] | 114.4
C-H: CC(=O)NN1C[CH]C(F)CC1 + hydrogen atom, [H] | 101.8
C-H: CC(=O)NN1CC[C](F)CC1 + hydrogen atom, [H] | 98.4
C-H: [CH2]C(=O)NN1CCC(F)CC1 + hydrogen atom, [H] | 97.5
C-H: CC(=O)NN1[CH]CC(F)CC1 + hydrogen atom, [H] | 93.8
C-C: methyl radical, [CH3] + O=[C]NN1CCC(F)CC1 | 87.1
N-H: CC(=O)[N]N1CCC(F)CC1 + hydrogen atom, [H] | 84.5
C-N: acetyl radical, C[C]=O + [NH]N1CCC(F)CC1 | 75.5
N-N: CC([NH])=O + FC1CC[N]CC1 | 71.5

### C=CC1COC(OC)C1

C-H: [CH]=CC1COC(OC)C1 + hydrogen atom, [H] | 111.6
C-H: C=[C]C1COC(OC)C1 + hydrogen atom, [H] | 108.4
C-H: C=CC1[CH]C(OC)OC1 + hydrogen atom, [H] | 100.1
C-C: vinyl radical, [CH]=C + COC1C[CH]CO1 | 99.0
C-H: [CH2]OC1CC(C=C)CO1 + hydrogen atom, [H] | 97.0
C-H: C=CC1CO[C](OC)C1 + hydrogen atom, [H] | 96.7
C-H: C=CC1[CH]OC(OC)C1 + hydrogen atom, [H] | 95.2
C-O: C=CC1C[CH]OC1 + methoxy radical, C[O] | 89.9
C-O: C=CC1COC([O])C1 + methyl radical, [CH3] | 84.3
C-H: C=C[C]1COC(OC)C1 + hydrogen atom, [H] | 83.4

### CC(C)N1CCOC(S)C1

C-H: [CH2]C(C)N1CCOC(S)C1 + hydrogen atom, [H] | 101.4
C-H: CC(C)N1C[CH]OC(S)C1 + hydrogen atom, [H] | 97.5
C-H: CC(C)N1CCO[C](S)C1 + hydrogen atom, [H] | 94.8
C-H: C[C](C)N1CCOC(S)C1 + hydrogen atom, [H] | 92.6
C-H: CC(C)N1[CH]COC(S)C1 + hydrogen atom, [H] | 92.5
C-H: CC(C)N1[CH]C(S)OCC1 + hydrogen atom, [H] | 90.7
S-H: CC(C)N1CCOC([S])C1 + hydrogen atom, [H] | 88.0
C-C: methyl radical, [CH3] + C[CH]N1CCOC(S)C1 | 82.4
C-N: isopropyl radical, C[CH]C + SC1C[N]CCO1 | 79.8
C-S: CC(C)N1C[CH]OCC1 + sulfanyl radical, [SH] | 74.3

### S=C(CCc1ccccc1)C1CC1

C-H: S=C(CCc1cc[c]cc1)C1CC1 + hydrogen atom, [H] | 112.9
C-H: S=C(CCc1c[c]ccc1)C1CC1 + hydrogen atom, [H] | 112.5
C-H: S=C(CCc1[c]cccc1)C1CC1 + hydrogen atom, [H] | 112.4
C-H: S=C(CCc1ccccc1)C1[CH]C1 + hydrogen atom, [H] | 109.0
C-C: [CH2]CC(=S)C1CC1 + phenyl radical, [c]1ccccc1 | 104.0
C-C: S=[C]CCc1ccccc1 + [CH]1CC1 | 96.9
C-H: S=C(CCc1ccccc1)[C]1CC1 + hydrogen atom, [H] | 91.6
C-H: S=C(C[CH]c1ccccc1)C1CC1 + hydrogen atom, [H] | 88.5
C-C: S=[C]C1CC1 + [CH2]Cc1ccccc1 | 85.2
C-H: S=C([CH]Cc1ccccc1)C1CC1 + hydrogen atom, [H] | 83.7
C-C: [CH2]C(=S)C1CC1 + benzyl radical, [CH2]c1ccccc1 | 61.6

### CSC1CCC(C#N)O1

C-C: CSC1CC[CH]O1 + [C]#N | 112.9
C-H: CSC1C[CH]C(C#N)O1 + hydrogen atom, [H] | 99.5
C-H: CSC1[CH]CC(C#N)O1 + hydrogen atom, [H] | 98.2
C-H: [CH2]SC1CCC(C#N)O1 + hydrogen atom, [H] | 95.1
C-H: CS[C]1CCC(C#N)O1 + hydrogen atom, [H] | 92.4
C-H: CSC1CC[C](C#N)O1 + hydrogen atom, [H] | 85.2
C-S: methyl radical, [CH3] + N#CC1CCC([S])O1 | 75.9
C-S: C[S] + N#CC1CC[CH]O1 | 70.9